**Conformers, computed (gas phase, atoms numbered as in the SMILES, hydrogens last, ±0.4 kJ/mol)**

CCCCc1cccc(CC)c1:

{"conformer": "1", "shape": "C1-C2-C3-C4 -179°; C2-C3-C4-C5 -64°; C3-C4-C5-C6 -74°; C8-C9-C10-C11 91°", "relative_energy_kj_per_mol": 0.0}
{"conformer": "2", "shape": "C1-C2-C3-C4 -180°; C2-C3-C4-C5 64°; C3-C4-C5-C6 -103°; C8-C9-C10-C11 94°", "relative_energy_kj_per_mol": 0.3}
{"conformer": "3", "shape": "C1-C2-C3-C4 -179°; C2-C3-C4-C5 -63°; C3-C4-C5-C6 105°; C8-C9-C10-C11 90°", "relative_energy_kj_per_mol": 0.3}
{"conformer": "4", "shape": "C1-C2-C3-C4 178°; C2-C3-C4-C5 64°; C3-C4-C5-C6 74°; C8-C9-C10-C11 90°", "relative_energy_kj_per_mol": 0.3}
{"conformer": "5", "shape": "C1-C2-C3-C4 179°; C2-C3-C4-C5 179°; C3-C4-C5-C6 92°; C8-C9-C10-C11 95°", "relative_energy_kj_per_mol": 0.4}

C1C[C@@H]2CS[C@@H]3CNC[C@]23C1:

{"conformer": "1", "shape": "differs in other angles", "relative_energy_kj_per_mol": 0.0}
{"conformer": "2", "shape": "differs in other angles", "relative_energy_kj_per_mol": 7.7}

C1C[C@@H]2CS[C@H]3CNC[C@@]23C1:

{"conformer": "1", "shape": "differs in other angles", "relative_energy_kj_per_mol": 0.0}
{"conformer": "2", "shape": "differs in other angles", "relative_energy_kj_per_mol": 0.9}
{"conformer": "3", "shape": "differs in other angles", "relative_energy_kj_per_mol": 0.9}
{"conformer": "4", "shape": "differs in other angles", "relative_energy_kj_per_mol": 9.5}

C=C[C@@H](OC/C=C/N(C)C)c1ccc(C)cc1:

{"conformer": "1", "shape": "C1-C2-C3-O4 -2°; C2-C3-O4-C5 -175°; C3-O4-C5-C6 63°; O4-C5-C6-C7 -114°; C6-C7-N8-C9 8°", "relative_energy_kj_per_mol": 0.0}
{"conformer": "2", "shape": "C1-C2-C3-O4 -2°; C2-C3-O4-C5 -175°; C3-O4-C5-C6 65°; O4-C5-C6-C7 -115°; C6-C7-N8-C9 -8°", "relative_energy_kj_per_mol": 0.4}
{"conformer": "3", "shape": "C1-C2-C3-O4 124°; C2-C3-O4-C5 -68°; C3-O4-C5-C6 -66°; O4-C5-C6-C7 114°; C6-C7-N8-C9 -9°", "relative_energy_kj_per_mol": 3.6}
{"conformer": "4", "shape": "C1-C2-C3-O4 -129°; C2-C3-O4-C5 -148°; C3-O4-C5-C6 -62°; O4-C5-C6-C7 115°; C6-C7-N8-C9 148°", "relative_energy_kj_per_mol": 3.6}
{"conformer": "5", "shape": "C1-C2-C3-O4 -133°; C2-C3-O4-C5 -166°; C3-O4-C5-C6 -173°; O4-C5-C6-C7 -119°; C6-C7-N8-C9 -147°", "relative_energy_kj_per_mol": 6.9}